# Reaction enthalpies from bond strengths (computed, gas phase, 298.15 K, bond dissociation enthalpies in kJ/mol, from a machine-learned potential, ±3 kJ/mol)

CC(CCS(C)(=O)=O)Cc1ccccc1 + CCl → CC(C)Cc1ccccc1 + CS(=O)(=O)CCCl; broken C-C in CC(CCS(C)(=O)=O)Cc1ccccc1 369.6, C-Cl in CCl 349.7; formed C-C in CC(C)Cc1ccccc1 372.6, C-Cl in CS(=O)(=O)CCCl 344.5; ΔH 719.3 - 717.1 = 2.2 kJ/mol